## Calculated geometry (isolated molecules, Å, at the energy minimum)

### CSc1nsc(N)c1CC[C@H]1CN[C@@]2(Cc3cc(F)ncn3)S[C@@H]12, C15H18FN5S3

Rotational constants (GHz): 0.375, 0.081, 0.080

42
C15H18FN5S3
S 2.653 3.375 -1.132
C -1.018 -1.230 1.313
H -0.702 0.052 -1.636
H -2.303 1.966 -4.094
N 0.837 -5.736 2.366
H 4.333 2.112 -2.291
C 4.168 3.163 -2.077
C 0.266 -5.232 3.429
H -0.786 2.813 1.363
C -0.513 3.248 -0.712
C -0.583 2.216 -3.052
C -0.379 2.301 0.486
H -2.578 -2.652 1.451
C -1.088 0.963 0.335
F 0.527 -5.836 4.580
C -0.574 -4.130 3.429
C -0.408 -0.057 -0.596
H -1.572 3.470 -0.874
C 0.554 -5.097 1.226
N -0.868 -1.345 -0.077
H 4.967 3.549 -1.449
N -0.234 -4.041 1.075
H 0.676 2.114 0.697
H -2.024 -2.017 3.016
N -1.943 1.959 -3.154
H -0.043 4.200 -0.453
S 0.535 1.753 -4.273
N 1.880 2.253 -3.439
C 1.495 2.739 -2.280
H -2.116 1.123 -0.010
C -1.701 -2.360 2.035
H 1.019 -5.490 0.332
H -1.006 -3.749 4.340
C -1.187 0.190 1.641
C 0.096 2.745 -1.985
H 4.114 3.722 -3.005
H 0.679 0.050 -0.515
S 0.391 -0.427 2.325
C -0.806 -3.555 2.191
H -2.507 2.531 -2.545
H -0.341 -2.159 -0.361
H -1.912 0.505 2.381

### CC[C@H]1CC[C@](F)(OCCO)C[C@]1([N+](=O)[O-])C(F)(F)F, C11H17F4NO4

Rotational constants (GHz): 0.533, 0.217, 0.202

37
C11H17F4NO4
H 1.012 -4.901 -2.701
F -2.244 2.274 -1.637
C 0.052 2.345 2.153
H 0.929 -2.351 -3.867
F -0.470 3.198 -0.868
O 0.076 -1.911 -1.666
C -0.162 -1.165 -0.531
H 1.352 -1.933 0.768
O -2.234 0.554 2.085
C 1.036 -0.968 0.373
N -2.299 0.626 0.873
F -2.279 3.180 0.306
F -1.137 -1.816 0.233
H -1.666 -0.085 -1.577
C 0.665 -3.198 -1.467
H 0.120 -3.745 -0.697
C 0.572 -3.909 -2.793
C -0.763 0.140 -1.016
O 1.299 -3.233 -3.799
C 0.692 -0.019 1.512
H -0.047 0.611 -1.690
H -0.637 3.146 1.895
C -1.532 2.460 -0.530
O -3.274 0.354 0.197
H 2.140 2.198 2.762
H -0.365 1.851 3.028
H 1.851 -0.567 -0.233
H 1.584 0.164 2.109
H 1.712 -3.090 -1.178
H -0.045 -0.477 2.170
H 0.911 1.717 0.309
H -0.478 -4.019 -3.072
C 0.165 1.327 1.009
C -1.070 1.128 0.109
C 1.408 2.956 2.484
H 1.323 3.650 3.318
H 1.804 3.507 1.630

### CC[C@H]1CC[C@@](F)(OCCO)C[C@]1([N+](=O)[O-])C(F)(F)F, C11H17F4NO4

Rotational constants (GHz): 0.481, 0.282, 0.275

37
C11H17F4NO4
C 1.324 -2.650 0.241
H -2.028 -1.331 -1.750
N 1.154 0.658 0.558
H -1.347 -2.618 0.226
H 0.300 -1.988 -1.462
H 2.113 -3.434 2.069
F 2.336 -1.191 -2.324
H -2.950 -0.746 -0.360
C -1.951 -0.825 -0.786
H -0.462 3.006 -0.259
C 2.330 -0.234 -1.389
C 0.412 -1.613 -0.439
C -1.469 2.720 0.052
C 1.622 -2.523 1.730
H 2.282 -1.688 1.948
F 3.296 -0.513 -0.512
F 2.652 0.899 -2.001
H -2.718 2.863 1.769
O -1.593 1.293 0.128
H -0.037 0.106 -2.575
H -1.793 4.326 1.404
H -2.200 3.112 -0.655
C 0.948 -0.188 -0.700
F -2.245 1.150 -2.032
H -0.563 1.969 2.322
C -1.448 0.576 -1.047
H 0.715 -2.392 2.316
O 0.792 0.214 1.633
O 1.652 1.755 0.386
C -1.745 3.239 1.440
C -1.007 -1.586 0.136
H 2.261 -2.723 -0.309
H 0.323 1.608 -1.732
H 0.815 -3.603 0.077
C -0.026 0.588 -1.597
O -0.728 2.915 2.361
H -1.019 -1.151 1.131

### CC[C@H]1CC[C@@](F)(OCCO)C[C@@]1([N+](=O)[O-])C(F)(F)F, C11H17F4NO4

Rotational constants (GHz): 0.539, 0.246, 0.220

37
C11H17F4NO4
O -3.116 -0.626 1.286
H 2.334 -0.738 -2.317
F 0.309 1.125 3.315
H 1.273 0.012 1.444
O 0.697 -2.652 -3.092
N -1.996 -1.036 1.541
C -0.848 0.004 1.567
H -0.297 3.253 -1.178
C 0.613 -1.008 -0.282
O -1.712 -2.185 1.815
H -2.232 1.459 0.855
H 0.607 -1.585 1.772
C 0.208 0.125 -1.204
C -1.169 0.648 -0.814
C -0.317 2.402 0.832
F -0.808 -0.617 3.868
C -0.619 3.511 -0.171
H 0.962 0.911 -1.133
O 1.898 -1.475 -0.416
H -0.479 2.793 1.834
F -0.284 -2.067 -0.559
H -1.687 3.726 -0.204
H 2.660 -3.045 -3.290
H 1.948 -3.715 -1.817
H -0.102 4.425 0.114
C 2.466 -1.641 -1.719
H 0.740 2.139 0.775
C -1.209 1.167 0.626
C 1.957 -2.847 -2.480
H 0.032 -2.703 -2.400
H 0.196 -0.241 -2.229
H -1.904 -0.148 -0.934
C 0.467 -0.674 1.196
H 3.528 -1.771 -1.521
C -0.801 0.432 3.049
H -1.468 1.444 -1.492
F -1.844 1.198 3.365

### COC[C@H](NCF)C(=O)O, C5H10FNO3

Rotational constants (GHz): 1.591, 0.890, 0.637

20
C5H10FNO3
H -2.905 2.234 0.128
H -2.264 0.926 1.167
H 2.178 -0.285 -0.443
C 0.080 0.746 -0.142
H 0.150 -3.036 1.230
H 1.916 -3.086 1.034
F -1.411 2.718 1.380
C -0.109 -0.763 -0.054
O 1.005 2.029 -1.943
C 1.154 1.136 -1.155
H 0.440 1.100 0.832
H 0.860 -3.182 -0.395
O 1.062 -1.327 0.510
H -0.982 2.116 -1.186
C -2.008 1.771 0.530
H -0.300 -1.178 -1.049
H -0.973 -0.984 0.580
C 0.987 -2.739 0.595
N -1.167 1.373 -0.525
O 2.287 0.432 -1.093

### Fc1ccc(-c2ncccc2-c2cccs2)cc1, C15H10FNS

Rotational constants (GHz): 0.514, 0.319, 0.212

28
C15H10FNS
H 2.300 1.035 4.212
F 2.641 2.019 -3.668
S 0.130 0.706 3.152
C 0.115 -0.272 -2.496
C -3.318 -1.440 0.998
N -2.304 -0.767 -1.065
H -0.428 -1.145 -2.827
H 1.978 2.910 -1.340
H 1.683 -1.282 0.592
C -3.323 -1.287 -0.382
H -2.097 -1.228 2.755
C 0.510 1.412 -0.824
C 0.163 -0.261 1.726
C -0.163 0.260 -1.236
C -1.079 -0.555 0.994
C 1.454 2.016 -1.643
H 1.302 -0.094 -4.294
C -2.171 -1.080 1.686
C 1.820 0.558 3.375
C -1.210 -0.376 -0.398
H 3.444 -0.425 2.352
H -4.175 -1.849 1.510
C 1.439 -0.672 1.449
H 0.293 1.848 0.141
H -4.182 -1.585 -0.968
C 1.068 0.311 -3.322
C 2.389 -0.204 2.395
C 1.720 1.446 -2.875